Relaxed molecules, calculated positions (pm). Atoms in the order of the SMILES, hydrogens last

19
C5H7F3O3S
C -43.4 -19.7 -248.1
S 48.5 -122.2 -138.1
O -45.3 -202.0 -64.4
O 152.3 -185.4 -214.0
C 129.0 -9.8 -31.3
C 92.2 24.4 93.1
O 166.7 107.9 168.9
C -29.3 -20.5 167.8
C -142.4 79.4 159.7
F -181.5 99.5 33.0
F -109.6 198.7 209.7
F -248.3 35.0 227.6
H -89.3 -87.3 -320.1
H -119.1 34.0 -191.8
H 24.9 48.3 -298.5
H 220.9 28.8 -73.8
H 243.8 137.0 119.4
H -3.6 -31.7 273.0
H -66.1 -114.5 128.1

Bonds of each atom but hydrogen, with their lengths:
C1: S2 176.2, H13 108.9, H14 108.6, H15 108.8
S2: C1 176.2, O3 143.5, O4 143.3, C5 174.7
O3: S2 143.5
O4: S2 143.3
C5: S2 174.7, C6 134.2, H16 108.4
C6: C5 134.2, O7 135.2, C8 149.5
O7: C6 135.2, H17 96.1
C8: C6 149.5, C9 151.1, H18 108.9, H19 108.5
C9: C8 151.1, F10 134.1, F11 133.4, F12 133.4
F10: C9 134.1
F11: C9 133.4
F12: C9 133.4

Double bonds: S2=O3, S2=O4, C5=C6

C5=C6 E: S2 and O7 on opposite sides

SMILES: CS(=O)(=O)/C=C(/O)CC(F)(F)F


25
C11H9F3O2
O -31.9 56.9 126.2
C 67.3 -10.7 115.8
C 119.4 -82.5 -1.3
C 68.6 -90.8 -125.8
C -46.6 -30.6 -193.5
C -92.8 -97.3 -307.8
C -200.0 -48.5 -381.0
C -261.2 70.4 -342.8
C -214.5 139.0 -231.2
C -108.7 89.2 -156.4
O 150.0 -32.9 221.4
C 108.8 31.0 340.7
C 213.8 1.3 444.8
F 333.6 47.7 409.4
F 179.4 60.1 559.8
F 226.1 -129.3 467.8
H 208.6 -139.8 19.7
H 123.9 -158.1 -190.5
H -43.9 -188.8 -338.7
H -234.8 -102.2 -468.1
H -344.0 109.6 -400.0
H -261.0 232.1 -201.8
H -74.6 142.8 -69.5
H 12.9 -7.3 375.1
H 101.5 138.8 327.4

Bonds of each atom but hydrogen, with their lengths:
O1: C2 120.5
C2: O1 120.5, C3 146.9, O11 136.0
C3: C2 146.9, C4 134.7, H17 108.1
C4: C3 134.7, C5 146.6, H18 108.5
C5: C4 146.6, C6 140.2, C10 139.9
C6: C5 140.2, C7 138.7, H19 108.3
C7: C6 138.7, C8 139.1, H20 108.1
C8: C7 139.1, C9 139.1, H21 108.0
C9: C8 139.1, C10 138.8, H22 108.1
C10: C5 139.9, C9 138.8, H23 107.6
O11: C2 136.0, C12 141.5
C12: O11 141.5, C13 150.8, H24 108.8, H25 108.9
C13: C12 150.8, F14 133.3, F15 133.7, F16 133.2
F14: C13 133.3
F15: C13 133.7
F16: C13 133.2

Double bonds: O1=C2, C3=C4
Aromatic bonds: C5:C6, C5:C10, C6:C7, C7:C8, C8:C9, C9:C10

C3=C4 Z: C2 and C5 on the same side

SMILES: O=C(/C=C\c1ccccc1)OCC(F)(F)F


31
C14H13F3O
C 95.5 -497.9 -10.8
C 111.0 -368.2 -36.2
C 17.6 -287.0 -120.4
C -47.0 -172.8 -40.5
C -130.5 -230.6 71.8
O -128.7 -190.8 185.7
C -136.9 -91.2 -129.1
C -145.8 42.4 -134.6
C -73.3 141.5 -53.5
C -46.3 123.6 82.5
C 22.3 221.2 154.2
C 64.1 337.3 90.8
C 135.7 445.0 166.5
F 57.5 552.3 185.8
F 176.4 404.0 287.0
F 244.0 488.1 100.4
C 36.1 357.6 -44.2
C -32.7 260.6 -114.9
H 165.0 -551.8 52.0
H 12.8 -553.8 -52.7
H 194.8 -315.0 7.9
H -60.5 -351.4 -161.6
H 70.9 -243.0 -205.0
H 29.8 -109.9 4.4
H -197.8 -313.4 42.1
H -198.5 -148.1 -198.0
H -210.9 84.4 -210.5
H -80.5 35.0 134.0
H 42.6 206.6 259.3
H 68.2 448.5 -93.0
H -54.6 276.3 -219.7

Bonds of each atom but hydrogen, with their lengths:
C1: C2 133.1, H19 108.1, H20 108.3
C2: C1 133.1, C3 149.7, H21 108.6
C3: C2 149.7, C4 153.6, H22 109.3, H23 109.2
C4: C3 153.6, C5 151.4, C7 150.3, H24 109.0
C5: C4 151.4, O6 120.7, H25 110.8
O6: C5 120.7
C7: C4 150.3, C8 134.0, H26 108.5
C8: C7 134.0, C9 147.2, H27 108.5
C9: C8 147.2, C10 139.8, C18 140.0
C10: C9 139.8, C11 139.2, H28 108.0
C11: C10 139.2, C12 138.7, H29 108.0
C12: C11 138.7, C13 149.9, C17 139.4
C13: C12 149.9, F14 134.2, F15 133.6, F16 134.0
F14: C13 134.2
F15: C13 133.6
F16: C13 134.0
C17: C12 139.4, C18 138.4, H30 108.0
C18: C9 140.0, C17 138.4, H31 108.2

Double bonds: C1=C2, C5=O6, C7=C8
Aromatic bonds: C9:C10, C9:C18, C10:C11, C11:C12, C12:C17, C17:C18

C4 [C@H]: H24, C5, C7 anticlockwise seen from C3
C7=C8 Z: C4 and C9 on the same side

SMILES: C=CC[C@H](C=O)/C=C\c1ccc(C(F)(F)F)cc1